Conformers, computed (isolated molecules, atoms numbered as in the SMILES, hydrogens last, ±0.4 kJ/mol)

**CN[C@@]12CCC[C@@H]1[C@@H](N(C)C)CSC2**

| conformer | shape | relative energy (kJ/mol) |
| --- | --- | --- |
| 1 | C1-N2-C3-C4 -63°; C7-C8-N9-C10 -77°; N2 on C3 axial; C4 on C3 equatorial; C6 on C7 axial; N9 on C8 axial | 0.00 |
| 2 | C1-N2-C3-C4 63°; C7-C8-N9-C10 73° | 0.62 |
| 3 | C1-N2-C3-C4 -61°; C7-C8-N9-C10 74° | 1.46 |
| 4 | C1-N2-C3-C4 -71°; C7-C8-N9-C10 -161° | 4.08 |
| 5 | C1-N2-C3-C4 65°; C7-C8-N9-C10 -158° | 5.02 |

**CN[C@@]12CCC[C@@H]1[C@H](N(C)C)CSC2**

| conformer | shape | relative energy (kJ/mol) |
| --- | --- | --- |
| 1 | C1-N2-C3-C4 -73°; C7-C8-N9-C10 57°; N2 on C3 axial; C4 on C3 equatorial; C6 on C7 axial; N9 on C8 equatorial | 0.00 |
| 2 | C1-N2-C3-C4 -74°; C7-C8-N9-C10 -85°; N2 on C3 axial; C4 on C3 equatorial; C6 on C7 axial; N9 on C8 equatorial | 4.20 |
| 3 | C1-N2-C3-C4 -73°; C7-C8-N9-C10 60°; N2 on C3 axial; C4 on C3 equatorial; C6 on C7 axial; N9 on C8 equatorial | 5.08 |
| 4 | C1-N2-C3-C4 65°; C7-C8-N9-C10 58°; N2 on C3 axial; C4 on C3 equatorial; C6 on C7 axial; N9 on C8 equatorial | 10.70 |

**CN[C@@]12CCC[C@H]1[C@H](N(C)C)CSC2**

| conformer | shape | relative energy (kJ/mol) |
| --- | --- | --- |
| 1 | C1-N2-C3-C4 57°; C7-C8-N9-C10 -66°; N2 on C3 axial; C4 on C3 equatorial; C6 on C7 equatorial; N9 on C8 equatorial | 0.00 |
| 2 | C1-N2-C3-C4 59°; C7-C8-N9-C10 85°; N2 on C3 axial; C4 on C3 equatorial; C6 on C7 equatorial; N9 on C8 equatorial | 3.89 |
| 3 | C1-N2-C3-C4 75°; C7-C8-N9-C10 -67°; N2 on C3 axial; C4 on C3 equatorial; C6 on C7 equatorial; N9 on C8 equatorial | 9.79 |
| 4 | C1-N2-C3-C4 -60°; C7-C8-N9-C10 -66°; N2 on C3 axial; C4 on C3 equatorial; C6 on C7 equatorial; N9 on C8 equatorial | 12.42 |
| 5 | C1-N2-C3-C4 76°; C7-C8-N9-C10 85°; N2 on C3 axial; C4 on C3 equatorial; C6 on C7 equatorial; N9 on C8 equatorial | 15.56 |

**CN[C@@]12CCC[C@@H]1CC2**

| conformer | shape | relative energy (kJ/mol) |
| --- | --- | --- |
| 1 | C1-N2-C3-C4 67° | 0.00 |
| 2 | C1-N2-C3-C4 -68° | 1.31 |
| 3 | C1-N2-C3-C4 59° | 2.02 |
| 4 | C1-N2-C3-C4 79° | 6.08 |
| 5 | C1-N2-C3-C4 69° | 10.66 |

**CN[C@@]12CCC[C@@H]1CN[C@@H](Br)O2**

| conformer | shape | relative energy (kJ/mol) |
| --- | --- | --- |
| 1 | C1-N2-C3-C4 178° | 0.00 |
| 2 | C1-N2-C3-C4 -72° | 6.31 |
| 3 | C1-N2-C3-C4 -39° | 8.86 |
| 4 | C1-N2-C3-C4 179°; N2 on C3 equatorial; C4 on C3 axial; C6 on C7 equatorial; Br11 on C10 equatorial | 19.02 |
| 5 | C1-N2-C3-C4 53° | 20.82 |

**CN[C@@]12CCC[C@@H]1CN[C@H](Br)O2**

| conformer | shape | relative energy (kJ/mol) |
| --- | --- | --- |
| 1 | C1-N2-C3-C4 64° | 0.00 |
| 2 | C1-N2-C3-C4 180° | 19.11 |
| 3 | C1-N2-C3-C4 -67°; N2 on C3 axial; C4 on C3 equatorial; C6 on C7 axial; Br11 on C10 equatorial | 25.15 |
| 4 | C1-N2-C3-C4 51°; N2 on C3 axial; C4 on C3 equatorial; C6 on C7 axial; Br11 on C10 equatorial | 27.58 |